Calculated bond lengths and angles of CC(=O)O[C@H]1C=CCC1 (isolated molecules, atoms numbered as in the SMILES, hydrogens last)

bond: length (Å)
C1-C2: 1.500
C2=O3: 1.205
C2-O4: 1.343
O4-C5: 1.455
C5-C6: 1.503
C6=C7: 1.334
C7-C8: 1.504
C8-C9: 1.538
C9-C5: 1.527

angle: value (degrees)
C1-C2-O3: 125.3
C1-C2-O4: 111.0
O3-C2-O4: 123.7
C2-O4-C5: 115.4
O4-C5-C6: 110.4
O4-C5-C9: 107.5
C6-C5-C9: 103.7
C5-C6-C7: 110.9
C6-C7-C8: 112.3
C7-C8-C9: 102.7
C8-C9-C5: 105.6